Calculated isomers (gas phase, 298.15 K)

C8H11NOS (±0.9 kJ/mol)

isomer                              enthalpy above the lowest of these (kJ/mol)
C[S@@](=O)/C=C/[C@@H]1C[C@@H]1CC#N  6.4
C[S@@](=O)/C=C/[C@H]1C[C@@H]1CC#N   1.9
C[S@@](=O)/C=C/[C@H]1C[C@H]1CC#N    1.9
C[S@@](=O)/C=C/[C@@H]1C[C@H]1CC#N   0.0

C6H5NO2S (±1.9 kJ/mol)

isomer                  enthalpy above the lowest of these (kJ/mol)
C=Cc1cscc1[N+](=O)[O-]  387.3
O=C(O)c1ccnc(S)c1       0.0

C15H20N6O3 (±1.4 kJ/mol)

isomer                                             enthalpy above the lowest of these (kJ/mol)
COc1nc[nH]c1[C@@](C)(NC(=O)N[C@@H]1CCCO1)c1ccnnc1  11.9
COc1nc[nH]c1[C@@](C)(NC(=O)N[C@H]1CCCO1)c1ccnnc1   0.0

C3H9NSi (±0.6 kJ/mol)

isomer                  enthalpy above the lowest of these (kJ/mol)
N[C@@H]1C[C@H]1[SiH3]   1.5
N[C@@H]1C[C@@H]1[SiH3]  0.0